Computed reaction thermochemistry (isolated molecules, 298.15 K, ±3 kJ/mol)

reaction: type | ΔH (kJ/mol) | Gibbs energy of reaction (kJ/mol)
CCC1CN(C#N)CCO1 + methane, C -> ethane, CC + CC1CN(C#N)CCO1: exchange of groups with methane | 11.0 | 7.7
CCC1CN(C#N)CCO1 + chlorine, ClCl -> CCC1CN(C#N)CC(Cl)O1 + hydrogen chloride, Cl: chlorination of a saturated carbon | -129.5 | -126.8
CCC1CN(C(=O)O)CCO1 + methylamine, CN -> CCC1CN(C(=O)NC)CCO1 + water, O: condensation of the acid with methylamine | -11.0 | -7.6
CCC1CN(C(=O)O)CCO1 + methanol, CO -> CCC1CN(C(=O)OC)CCO1 + water, O: esterification with methanol | -17.1 | -12.1
CCC1CN(C(=O)OC)CCO1 + water, O -> CCC1CN(C(=O)O)CCO1 + methanol, CO: hydrolysis of the C(=O)-O bond | 17.1 | 12.1
CCC1CN(C(=O)OC)CCO1 + chlorine, ClCl -> CCC1CN(C(=O)OC)C(Cl)CO1 + hydrogen chloride, Cl: chlorination of a saturated carbon | -133.7 | -130.9
CCC1CN(C)CCO1 + chlorine, ClCl -> CC(Cl)C1CN(C)CCO1 + hydrogen chloride, Cl: chlorination of a saturated carbon | -125.7 | -122.4
CCC1CN(C)CCO1 + chlorine, ClCl -> CCC1CN(CCl)CCO1 + hydrogen chloride, Cl: chlorination of a saturated carbon | -139.6 | -138.2
CCC1CN(C2CC2)CCO1 + hydrogen, [H][H] -> CCCN1CCOC(CC)C1: opening of the three-membered ring with hydrogen | -140.9 | -110.0
CCC1CN(C2CC2)CCO1 + chlorine, ClCl -> CCC1CN(C2(Cl)CC2)CCO1 + hydrogen chloride, Cl: chlorination of a saturated carbon | -138.7 | -135.5
CCC1CN(CC)CCO1 + chlorine, ClCl -> CCC1OCCN(CC)C1Cl + hydrogen chloride, Cl: chlorination of a saturated carbon | -145.2 | -141.8
CCC1CN(CC)CCO1 + chlorine, ClCl -> CCC1CN(C(C)Cl)CCO1 + hydrogen chloride, Cl: chlorination of a saturated carbon | -148.5 | -145.5